Geometry, calculated (isolated molecules, Å, at the energy minimum):

C=C[C@H](CO)S/C=C/C1CC1, C9H14OS:

Rotational constants (GHz): 1.419, 0.568, 0.521

25
C=C[C@H](CO)S/C=C/C1CC1 C9H14OS
C -1.709 1.024 -0.465
C 2.829 -0.656 -0.232
C 2.661 0.621 0.113
H -2.032 -1.397 -2.947
C -0.376 1.050 -0.356
H 2.303 -0.521 2.603
H 0.253 0.429 -0.982
H -0.277 -0.395 1.498
H -2.307 1.664 0.177
H 3.432 -0.913 -1.092
O 0.498 -0.882 1.796
C -1.850 -1.118 -1.921
H 1.031 0.567 3.175
H -2.796 -1.442 0.057
S 0.463 2.147 0.727
H -0.884 -1.409 -1.535
C -2.441 0.169 -1.428
C 1.866 1.111 1.284
C 1.430 0.056 2.296
H 2.471 1.843 1.828
H -3.063 0.706 -2.133
H 3.110 1.403 -0.490
H -3.976 -1.446 -1.334
C -3.008 -1.150 -0.961
H 2.370 -1.460 0.323

NN/C(=N/c1ccccn1)c1cc2ccccc2cc1NO, C16H15N5O:

Rotational constants (GHz): 0.376, 0.207, 0.191

37
NN/C(=N/c1ccccn1)c1cc2ccccc2cc1NO C16H15N5O
C 1.240 0.816 -1.431
N 3.075 1.762 -2.668
H 0.887 3.554 2.257
H 0.217 0.852 3.115
C -3.659 1.035 -1.822
C 0.630 0.907 1.035
O 0.163 2.959 2.049
H -0.073 2.519 0.150
C 0.471 -1.144 2.312
H 0.942 -3.893 0.328
C 0.265 -1.825 3.537
C 0.940 -1.223 -0.075
C 0.904 0.146 -0.139
H 2.404 2.513 -2.811
C -1.728 0.382 -3.075
H -4.724 1.040 -1.649
C 0.304 -3.195 3.593
N 2.581 0.958 -1.627
C 0.550 -3.953 2.427
C -2.809 1.725 -0.976
C 0.718 -1.908 1.144
N 0.431 1.180 -2.361
H 3.039 1.209 -3.516
H -1.244 -0.123 -3.897
H -3.723 -0.200 -3.587
H 1.158 -1.793 -0.970
H 0.146 -3.701 4.535
H -3.197 2.277 -0.130
H 3.161 0.940 -0.807
H 0.578 -5.032 2.484
H 0.075 -1.245 4.431
C -3.097 0.349 -2.897
N 0.623 2.307 0.870
C -0.946 1.094 -2.157
C 0.427 0.269 2.231
C 0.753 -3.321 1.228
N -1.479 1.764 -1.131

NN/C(=N\c1ccccn1)c1cc2ccccc2cc1NO, C16H15N5O:

Rotational constants (GHz): 0.631, 0.146, 0.130

37
NN/C(=N\c1ccccn1)c1cc2ccccc2cc1NO C16H15N5O
C 0.744 -0.013 -4.097
H 0.526 2.588 1.115
H 1.155 -0.079 -6.194
H -2.041 0.553 1.060
C -0.053 -0.009 0.560
C 1.070 -0.818 0.909
H 0.676 -3.005 4.309
C 0.811 0.523 -5.365
H 1.880 -2.204 2.297
H -1.099 2.653 1.195
H -3.317 -1.650 5.089
H 1.926 -0.750 -0.883
H -0.367 2.633 -1.450
C 0.293 0.788 -3.031
C -1.311 -2.413 4.820
C -1.176 -0.033 1.349
N -0.305 2.864 0.606
N 0.252 0.175 -1.787
H -3.258 -0.255 3.057
C -2.401 -0.855 3.337
C -0.048 0.806 -0.686
H -0.317 3.599 -4.566
N -0.080 2.063 -3.223
C 1.029 -1.591 2.042
H -1.345 -3.024 5.711
H 1.023 -1.035 -3.890
C -1.248 -0.826 2.517
C -2.434 -1.632 4.467
N 2.211 -0.719 0.092
H 3.918 -1.359 0.563
C 0.426 1.850 -5.561
C -0.120 -1.610 2.868
C -0.183 -2.404 4.040
N -0.393 2.109 -0.581
H 0.458 2.310 -6.536
O 3.105 -1.801 0.307
C -0.007 2.568 -4.462

FC(F)(F)OCCCCl, C4H6ClF3O:

Rotational constants (GHz): 2.695, 0.633, 0.594

15
FC(F)(F)OCCCCl C4H6ClF3O
Cl 1.461 2.405 0.554
C 0.596 -2.123 -0.570
H -1.026 -0.267 -1.460
H -1.760 0.626 0.730
H 0.483 0.721 1.857
H -0.405 2.252 1.959
F -0.215 -2.607 -1.519
H -1.246 1.908 -0.366
H 0.595 0.420 -1.194
C -0.302 0.038 -0.708
C 0.073 1.548 1.286
C -0.895 1.063 0.227
F 0.855 -3.094 0.287
F 1.737 -1.786 -1.181
O 0.049 -1.103 0.099